## Enthalpies of homolysis, computed (gas phase, 298.15 K, from a machine-learned potential, ±1.9 kJ/mol)

### OCCc1cc[nH]n1

| bond | radicals formed | enthalpy of homolysis (kJ/mol) |
| --- | --- | --- |
| C-O | [OH] (hydroxyl radical) + [CH2]Cc1cc[nH]n1 | 405 |
| C-C | [CH2]O + [CH2]c1cc[nH]n1 | 331 |
| C-C | [CH2]CO + [c]1cc[nH]n1 | 466 |
| O-H | [O]CCc1cc[nH]n1 + [H] (hydrogen atom) | 447 |
| C-H | O[CH]Cc1cc[nH]n1 + [H] (hydrogen atom) | 395 |
| C-H | OC[CH]c1cc[nH]n1 + [H] (hydrogen atom) | 381 |
| C-H | OCCc1[c]c[nH]n1 + [H] (hydrogen atom) | 505 |
| C-H | OCCc1c[c][nH]n1 + [H] (hydrogen atom) | 500 |
| N-H | OCCC1=N[N]C=C1 + [H] (hydrogen atom) | 442 |

### OCc1cc(O)[nH]n1

| bond | radicals formed | enthalpy of homolysis (kJ/mol) |
| --- | --- | --- |
| C-O | [OH] (hydroxyl radical) + [CH2]c1cc(O)[nH]n1 | 350 |
| C-C | [CH2]O + Oc1c[c]n[nH]1 | 440 |
| C-O | OCc1c[c][nH]n1 + [OH] (hydroxyl radical) | 485 |
| O-H | [O]Cc1cc(O)[nH]n1 + [H] (hydrogen atom) | 443 |
| C-H | O[CH]c1cc(O)[nH]n1 + [H] (hydrogen atom) | 348 |
| C-H | OCc1[c]c(O)[nH]n1 + [H] (hydrogen atom) | 507 |
| O-H | [O]c1cc(CO)n[nH]1 + [H] (hydrogen atom) | 323 |
| N-H | OCC1=N[N]C(O)=C1 + [H] (hydrogen atom) | 395 |

### OCc1cc(S)n[nH]1

| bond | radicals formed | enthalpy of homolysis (kJ/mol) |
| --- | --- | --- |
| C-O | [OH] (hydroxyl radical) + [CH2]c1cc(S)n[nH]1 | 340 |
| C-C | [CH2]O + Sc1c[c][nH]n1 | 448 |
| C-S | OCc1c[c]n[nH]1 + [SH] (sulfanyl radical) | 385 |
| O-H | [O]Cc1cc(S)n[nH]1 + [H] (hydrogen atom) | 441 |
| C-H | O[CH]c1cc(S)n[nH]1 + [H] (hydrogen atom) | 353 |
| C-H | OCc1[c]c(S)n[nH]1 + [H] (hydrogen atom) | 507 |
| S-H | OCc1cc([S])n[nH]1 + [H] (hydrogen atom) | 338 |
| N-H | OCC1=CC(S)=N[N]1 + [H] (hydrogen atom) | 409 |

### Oc1cc(Br)[nH]n1

| bond | radicals formed | enthalpy of homolysis (kJ/mol) |
| --- | --- | --- |
| C-O | [OH] (hydroxyl radical) + Brc1c[c]n[nH]1 | 491 |
| C-Br | Oc1c[c][nH]n1 + [Br] (bromine atom) | 359 |
| O-H | [O]c1cc(Br)[nH]n1 + [H] (hydrogen atom) | 370 |
| C-H | Oc1[c]c(Br)[nH]n1 + [H] (hydrogen atom) | 514 |
| N-H | OC1=N[N]C(Br)=C1 + [H] (hydrogen atom) | 405 |

### Oc1cc(S)[nH]n1

| bond | radicals formed | enthalpy of homolysis (kJ/mol) |
| --- | --- | --- |
| C-O | [OH] (hydroxyl radical) + Sc1c[c]n[nH]1 | 490 |
| C-S | Oc1c[c][nH]n1 + [SH] (sulfanyl radical) | 394 |
| O-H | [O]c1cc(S)[nH]n1 + [H] (hydrogen atom) | 370 |
| C-H | Oc1[c]c(S)[nH]n1 + [H] (hydrogen atom) | 512 |
| S-H | Oc1cc([S])[nH]n1 + [H] (hydrogen atom) | 318 |
| N-H | OC1=N[N]C(S)=C1 + [H] (hydrogen atom) | 390 |

### Oc1cc[nH]n1

| bond | radicals formed | enthalpy of homolysis (kJ/mol) |
| --- | --- | --- |
| C-O | [OH] (hydroxyl radical) + [c]1cc[nH]n1 | 491 |
| O-H | [O]c1cc[nH]n1 + [H] (hydrogen atom) | 369 |
| C-H | Oc1[c]c[nH]n1 + [H] (hydrogen atom) | 510 |
| C-H | Oc1c[c][nH]n1 + [H] (hydrogen atom) | 499 |
| N-H | OC1=N[N]C=C1 + [H] (hydrogen atom) | 414 |